**Calculated electron affinities of radicals (gas phase, 298.15 K, ±0.5 kcal/mol)**

radical	anion	electron affinity (kcal/mol)
CC(=O)OC1CCN([NH])CC1	CC(=O)OC1CCN([NH-])CC1	7.8
CCc1ccc([NH])[nH]1	CCc1ccc([NH-])[nH]1	20.1
CCC1=CC=C(N)[N]1	CCc1ccc(N)[n-]1	33.7
NCCC(=O)N[CH]C(=O)O	NCCC(=O)N[CH-]C(=O)O	41.9
[CH2]C(=O)OC1CCN(N)CC1	[CH2-]C(=O)OC1CCN(N)CC1	46.1
[CH2]C(=O)c1ncc(C=O)cn1	[CH2-]C(=O)c1ncc(C=O)cn1	54.9
NC[CH]C(=O)NCC(=O)O	NC[CH-]C(=O)NCC(=O)O	58.3
NCCC(=O)[N]CC(=O)O	NCCC(=O)[N-]CC(=O)O	84.4
NCCC(=O)NCC([O])=O	NCCC(=O)NCC(=O)[O-]	92.1